Distorted molecules: calculated positions (Å) and forces (eV/Å, ±0.009); atoms in the order of the SMILES, hydrogens last

C=C[C@H](CF)N/C=C/C(=O)O:

Energy above the relaxed shape: 0.98 eV

21
positions, forces
C 0.62 2.36 0.77 1.01 -1.37 -1.78
C 1.15 1.28 0.08 -2.34 1.41 3.80
C 1.06 -0.16 0.65 2.70 2.66 -1.42
C 2.49 -0.48 1.07 1.43 1.81 0.74
F 2.54 -1.77 1.52 0.36 -0.66 -0.30
N 0.76 -1.04 -0.39 -3.05 -1.94 -2.34
C -0.57 -1.20 -0.86 1.40 4.37 3.22
C -1.58 -0.32 -0.58 1.26 -1.24 -0.75
C -2.86 -0.63 -1.20 -0.57 1.88 2.38
O -3.13 -1.54 -1.89 -0.48 -1.39 -1.50
O -3.81 0.27 -0.73 -1.93 -1.37 -1.97
H 0.15 2.24 1.73 -0.22 -0.10 0.21
H 0.61 3.38 0.34 0.22 -0.65 0.27
H 1.62 1.46 -0.83 0.78 -0.08 -1.70
H 0.37 -0.18 1.45 -0.80 -0.16 1.17
H 3.27 -0.27 0.21 -1.71 -0.79 1.58
H 2.79 0.16 1.96 -0.44 -0.56 -1.25
H 1.25 -1.91 -0.42 0.41 -0.23 0.27
H -0.79 -2.03 -1.38 -0.41 -2.61 -1.94
H -1.51 0.55 0.04 0.16 0.13 -0.01
H -4.67 -0.04 -1.20 2.20 0.89 1.31

c1coc(C2CCCC2)c1:

Energy above the relaxed shape: 7.06 eV

22
positions, forces
C 1.09 -0.93 3.33 -8.00 1.99 -26.39
C 0.41 -1.84 2.42 5.31 -6.43 18.54
O 0.01 -1.31 1.50 -7.51 2.97 -16.46
C 0.39 -0.08 1.19 1.55 1.78 1.07
C 0.25 0.54 -0.16 -2.38 4.72 4.91
C -1.29 0.71 -0.48 1.44 4.04 -2.74
C -1.39 0.55 -2.02 -1.73 -0.22 -0.10
C 0.04 0.46 -2.54 -1.81 -2.49 3.71
C 0.73 -0.14 -1.26 -0.63 -0.96 -5.08
C 1.01 0.31 2.31 3.67 0.34 4.01
H 1.32 -0.94 4.11 6.42 -0.70 20.92
H -0.05 -2.84 2.85 1.02 1.80 -1.63
H 0.75 1.66 0.00 -1.12 -2.78 -0.58
H -1.81 1.67 -0.21 1.27 -0.24 0.07
H -1.85 0.08 0.03 -2.19 -3.54 2.04
H -1.97 -0.37 -2.27 0.61 0.28 0.21
H -2.03 1.33 -2.50 0.73 -0.21 0.43
H 0.08 -0.23 -3.29 0.45 -1.18 -2.10
H 0.40 1.37 -2.76 1.51 3.16 -0.99
H 0.54 -1.17 -1.30 -1.06 -1.61 0.51
H 1.71 -0.16 -1.48 4.07 0.58 -0.04
H 1.70 1.22 2.46 -1.59 -1.28 -0.30

CSC[C@H](N)[C@H]1CO1:

Energy above the relaxed shape: 1.79 eV

19
positions, forces
C 2.71 0.94 -0.95 -5.99 0.65 3.74
S 2.42 -0.26 0.47 0.74 0.25 -0.68
C 0.72 0.14 0.99 1.04 -2.39 -4.49
C -0.28 -0.87 0.48 -1.78 4.32 -3.69
N -0.22 -0.83 -1.06 -1.07 2.12 3.45
C -1.69 -0.41 0.90 0.66 -0.10 -5.54
C -2.51 0.50 0.04 -1.67 -2.56 6.01
O -2.81 -0.93 0.12 0.79 0.92 0.34
H 3.59 0.76 -1.30 5.53 -0.96 -1.90
H 2.60 1.95 -0.48 0.12 -0.67 -0.87
H 1.96 0.69 -1.69 -0.23 0.49 -0.14
H 0.58 1.10 0.66 -0.90 2.31 -0.82
H 0.76 0.10 1.96 0.14 0.02 5.73
H -0.13 -1.79 0.83 0.81 -3.37 1.38
H 0.63 -1.19 -1.32 2.12 -1.20 -0.80
H -0.97 -1.37 -1.37 -1.34 -1.28 -0.91
H -1.82 -0.44 1.88 -0.92 0.04 4.17
H -2.16 0.82 -0.81 1.76 1.57 -4.33
H -3.22 1.11 0.62 0.18 -0.16 -0.65

CN(/C=C/B(O)O)CC1CC1:

Energy above the relaxed shape: 2.14 eV

25
positions, forces
C -0.27 2.22 -0.07 1.04 0.55 1.80
N -0.78 0.85 -0.14 -1.60 3.95 3.67
C -0.35 0.04 -1.01 2.48 -1.43 -3.52
C 0.53 0.26 -2.03 -0.12 4.91 1.37
B 0.73 -0.72 -3.06 3.51 0.72 -2.23
O 0.40 -1.98 -2.99 -3.90 1.09 5.91
O 1.65 -0.53 -4.09 0.35 1.05 -1.01
C -1.28 0.32 1.12 -0.16 2.06 1.32
C -0.14 0.07 2.13 -3.28 -1.73 0.12
C 0.51 -1.24 2.07 3.57 0.30 2.35
C -0.52 -1.06 3.20 3.66 2.23 -0.77
H -0.38 2.76 -1.01 -0.03 -0.28 0.09
H -0.86 2.82 0.76 1.26 -1.33 -1.61
H 0.89 2.21 0.20 -2.37 0.17 -0.45
H -0.67 -0.95 -0.91 -0.78 -1.66 0.15
H 0.97 1.38 -2.14 -1.06 -2.81 0.20
H 0.61 -2.53 -3.62 1.95 -4.12 -5.17
H 2.03 0.35 -4.27 -0.65 -0.77 0.53
H -2.03 1.10 1.56 1.14 -1.40 -0.69
H -1.81 -0.60 0.92 -0.18 -0.34 0.02
H 0.35 0.90 2.56 0.64 0.82 0.12
H 0.32 -1.96 1.32 -0.39 -0.42 -0.90
H 1.65 -1.20 2.37 -2.57 -0.37 -0.58
H -0.10 -0.88 4.20 -0.60 -0.35 -0.70
H -1.40 -1.57 3.06 -1.91 -0.85 -0.02

CSc1cccc(/C=C\[Si](C)(C)C)c1:

Energy above the relaxed shape: 7.22 eV

32
positions, forces
C 1.06 -3.09 1.04 -9.08 2.69 -0.18
S 2.43 -2.69 0.28 4.93 -1.70 0.21
C 2.06 -1.46 -0.78 11.15 -2.78 -0.55
C 3.13 -0.88 -1.48 3.42 0.23 -1.03
C 2.96 0.24 -2.33 0.86 -0.76 -1.10
C 1.69 0.74 -2.53 -2.95 -0.44 3.69
C 0.56 0.27 -1.54 4.29 1.86 -7.14
C -0.79 0.84 -2.03 1.01 -1.99 11.86
C -1.68 1.18 -0.92 5.57 -2.99 -3.28
Si -1.46 0.95 0.87 -2.47 2.12 0.22
C 0.23 1.24 1.47 0.66 -1.44 3.72
C -2.60 2.42 1.52 1.37 -1.14 -2.84
C -2.31 -0.52 1.59 -1.33 -4.37 -8.85
C 1.02 -0.86 -0.85 -17.60 5.51 -0.37
H 1.00 -3.86 1.69 1.07 -2.95 1.80
H 0.39 -2.31 1.73 2.14 -0.90 -1.63
H 0.16 -3.35 0.28 1.93 0.33 1.28
H 4.24 -1.26 -1.47 -2.38 0.36 0.38
H 3.80 0.58 -3.02 -1.11 -0.51 1.26
H 1.43 1.55 -3.17 0.21 0.41 -0.60
H -1.04 1.16 -2.91 -0.73 1.34 -5.37
H -2.49 1.47 -1.39 -4.47 1.91 -1.12
H 0.85 2.01 1.17 0.73 1.75 -1.49
H 0.19 1.51 2.61 -0.42 -0.64 -1.56
H 0.89 0.37 1.48 -0.37 -0.04 -0.12
H -2.24 3.37 1.14 0.26 0.42 0.06
H -3.61 2.32 1.17 -0.49 -0.26 0.10
H -2.49 2.35 2.53 -0.22 0.25 2.82
H -2.19 -0.52 2.55 0.42 -0.48 6.22
H -3.40 -0.82 1.22 2.06 1.55 1.12
H -1.84 -1.59 1.08 -0.56 2.78 1.75
H -0.03 -1.29 -0.56 2.08 -0.15 0.75

C=C[C@H](C=O)C1CC1:

Energy above the relaxed shape: 2.48 eV

18
positions, forces
C 1.26 2.13 -0.93 -0.07 0.03 0.05
C 1.29 0.89 -0.46 -0.02 -0.20 -0.19
C 0.25 0.29 0.44 -0.42 3.58 0.86
C 0.86 0.16 1.83 -0.08 -0.41 0.06
O 1.09 -0.89 2.38 -0.05 0.05 0.00
C -0.49 -0.78 -0.06 9.84 -8.52 0.33
C -1.32 -1.01 -1.14 -2.86 1.47 -2.68
C -1.69 -1.41 0.26 -3.76 0.33 1.36
H 2.04 2.52 -1.57 0.02 -0.02 0.01
H 0.45 2.80 -0.67 0.02 -0.01 -0.01
H 2.12 0.23 -0.73 -0.03 -0.04 0.02
H -0.57 1.01 0.53 0.32 1.19 0.47
H 1.13 1.12 2.31 0.00 -0.03 -0.13
H 0.45 -1.82 -0.09 -2.18 2.68 0.10
H -1.28 -1.78 -1.90 0.63 0.07 0.13
H -1.65 -0.05 -1.49 -0.97 -0.10 -0.44
H -1.89 -2.45 0.45 0.62 0.08 0.23
H -2.27 -0.72 0.84 -1.02 -0.17 -0.16

NC(=O)/C(CCc1ccccc1)=N/O:

Energy above the relaxed shape: 0.16 eV

26
positions, forces
N 2.93 2.02 -0.08 -0.05 0.12 0.03
C 2.01 1.70 -1.01 0.12 -0.28 -0.39
O 1.59 2.49 -1.83 -0.20 0.25 -0.13
C 1.50 0.27 -1.02 1.31 -0.06 1.02
C 0.40 -0.08 -1.96 -0.29 0.14 0.45
C -0.94 0.47 -1.45 0.28 0.41 0.59
C -1.29 -0.06 -0.07 -0.48 -0.73 -0.49
C -1.98 -1.28 0.04 0.45 0.37 1.33
C -2.29 -1.83 1.30 -0.16 -0.04 -0.24
C -1.95 -1.14 2.46 0.74 0.97 -1.03
C -1.27 0.09 2.33 0.03 -0.20 0.47
C -0.92 0.62 1.08 -0.98 -1.03 0.25
N 2.12 -0.50 -0.17 -0.96 0.90 -0.78
O 1.57 -1.76 -0.16 0.59 -1.16 0.82
H 3.38 2.92 -0.13 -0.14 -0.14 -0.05
H 3.31 1.30 0.49 0.12 -0.18 0.19
H 0.32 -1.15 -2.01 0.14 -0.25 -0.26
H 0.62 0.37 -2.92 0.05 -0.10 -0.06
H -1.71 0.21 -2.17 -0.33 -0.17 -0.21
H -0.90 1.56 -1.40 0.06 0.00 -0.10
H -2.23 -1.83 -0.83 -0.26 -0.34 -0.75
H -2.81 -2.79 1.36 0.26 0.47 -0.05
H -2.15 -1.51 3.44 -0.23 -0.29 0.43
H -0.99 0.64 3.23 -0.14 -0.18 -0.31
H -0.48 1.57 0.99 0.61 0.88 0.09
H 2.08 -2.23 0.54 -0.56 0.64 -0.84

COC(=O)[C@](O)(C#N)CS(C)(=O)=O:

Energy above the relaxed shape: 3.87 eV

22
positions, forces
C -0.45 -0.30 3.15 2.59 -4.75 -2.22
O -0.84 -0.37 1.68 0.50 0.49 1.92
C -0.51 0.81 1.09 -4.78 -10.92 -5.56
O -0.08 1.67 1.58 5.26 11.30 5.63
C -0.85 0.67 -0.40 -1.31 -1.38 -0.76
O -0.47 1.79 -1.23 -0.11 -0.40 3.23
C -2.37 0.41 -0.40 -4.60 2.78 -0.65
N -3.57 0.62 -0.46 5.49 -1.41 0.34
C -0.33 -0.66 -0.94 -8.18 -2.33 -4.22
S 1.26 -1.03 -0.96 1.43 -4.74 -3.00
C 1.96 -0.02 -2.24 -4.05 -0.82 -1.82
O 1.49 -2.50 -1.13 -0.37 3.51 -0.45
O 1.58 -0.44 0.23 3.29 2.33 5.67
H -0.76 -1.34 3.57 0.41 1.97 -0.73
H 0.69 -0.19 3.24 -1.84 -0.21 -0.33
H -0.91 0.48 3.57 -1.80 2.65 1.63
H -0.25 2.44 -0.49 -0.17 -0.46 -1.51
H -0.76 -0.64 -2.10 1.14 -0.22 2.45
H -1.07 -1.65 -0.53 2.67 2.94 -0.81
H 2.96 -0.21 -2.12 3.01 -0.12 -0.06
H 1.63 1.05 -2.16 0.39 -1.26 0.17
H 1.54 -0.52 -3.19 1.01 1.05 1.10